# Bonds broken and formed (calculated, isolated molecules, 298.15 K, bond dissociation enthalpies in kJ/mol, ±2 kJ/mol)

CC(C)C1OCOO1 + C (methane) -> CC(C)(C)C1OCOO1 + [H][H] (hydrogen); broken C-H in CC(C)C1OCOO1 406.7, C-H in C (methane) 438.0; formed C-C in CC(C)(C)C1OCOO1 367.0, H-H in [H][H] (hydrogen) 435.4; ΔH 844.7 - 802.4 = 42.3 kJ/mol